Conformers, computed (isolated molecules, atoms numbered as in the SMILES, hydrogens last, from a machine-learned potential, ±0.1 kcal/mol)

Cn1nnc(OCO[C@@](C)(c2ccccc2)C(F)F)n1:

| conformer | shape | relative energy (kcal/mol) |
| --- | --- | --- |
| 1 | N4-C5-O6-C7 23°; C5-O6-C7-O8 69°; O6-C7-O8-C9 82°; C7-O8-C9-C10 -62°; O8-C9-C11-C12 -144° | 0.00 |
| 2 | N4-C5-O6-C7 19°; C5-O6-C7-O8 70°; O6-C7-O8-C9 84°; C7-O8-C9-C10 -61°; O8-C9-C11-C12 35° | 0.00 |
| 3 | N4-C5-O6-C7 -1°; C5-O6-C7-O8 -179°; O6-C7-O8-C9 89°; C7-O8-C9-C10 -61°; O8-C9-C11-C12 37° | 1.24 |
| 4 | N4-C5-O6-C7 -16°; C5-O6-C7-O8 -74°; O6-C7-O8-C9 -91°; C7-O8-C9-C10 176°; O8-C9-C11-C12 151° | 1.57 |
| 5 | N4-C5-O6-C7 176°; C5-O6-C7-O8 -176°; O6-C7-O8-C9 88°; C7-O8-C9-C10 -62°; O8-C9-C11-C12 35° | 1.86 |

CS(=O)(=O)[C@@H]1CC[C@H](CO)C1=O:

| conformer | shape | relative energy (kcal/mol) |
| --- | --- | --- |
| 1 | C1-S2-C5-C6 -176°; C7-C8-C9-O10 174°; C8-C9-O10-H24 57°; hydrogen bond O10-H···O12 2.16 Å | 0.00 |
| 2 | C1-S2-C5-C6 -172°; C7-C8-C9-O10 -43°; C8-C9-O10-H24 -47°; hydrogen bond O10-H···O3 2.04 Å | 0.17 |
| 3 | C1-S2-C5-C6 162°; C7-C8-C9-O10 -72°; C8-C9-O10-H24 52°; hydrogen bond O10-H···O4 2.05 Å | 1.02 |
| 4 | C1-S2-C5-C6 -175°; C7-C8-C9-O10 66°; C8-C9-O10-H24 -177° | 1.66 |
| 5 | C1-S2-C5-C6 -176°; C7-C8-C9-O10 66°; C8-C9-O10-H24 -75° | 1.95 |

N#C/C=C/C=O:

| conformer | shape | relative energy (kcal/mol) |
| --- | --- | --- |
| 1 | C3-C4-C5-O6 -180° | 0.00 |
| 2 | C3-C4-C5-O6 -1° | 1.07 |